# Acidities of C=CCNS(=O)(=O)CCl, computed (gas phase, 298.15 K, from a machine-learned potential, ±0.5 kcal/mol)

| ion formed | atom | deprotonation enthalpy (kcal/mol) |
| --- | --- | --- |
| C=CC[N-]S(=O)(=O)CCl | N | 339.3 |
| C=CCNS(=O)(=O)[CH-]Cl | C | 356.7 |